# Computed geometry (gas phase, Å, at the energy minimum)

## C#Cc1ccc2cccc(F)c2c1, C12H7F

20
C12H7F
C 0.9755 1.3398 -0.6626
H -3.8221 0.1094 1.2444
H -3.3396 2.4510 0.5036
C 2.6931 -1.9483 -0.4116
C 1.6683 -0.9553 -0.3201
C -0.5803 -0.2851 0.2656
H 0.2100 -2.2822 0.5023
F -2.1276 -1.8194 1.1618
C 3.5700 -2.7740 -0.4910
C -1.8726 -0.5620 0.7647
C 1.9392 0.3732 -0.7458
H -1.1146 3.0334 -0.3814
H 1.1870 2.3496 -0.9877
C -0.3141 1.0429 -0.1546
C -1.3306 2.0240 -0.0595
C -2.5676 1.6987 0.4333
H 2.9197 0.6044 -1.1357
C 0.4236 -1.2749 0.1777
C -2.8526 0.3810 0.8549
H 4.3353 -3.5064 -0.5583

Rotational constants (GHz): 1.638, 0.587, 0.432

## CC(=O)OOC(=O)Cc1ccncc1, C9H9NO4

23
C9H9NO4
H -3.8659 -1.3014 -2.6766
C 3.8956 1.6429 0.8871
H 0.2848 -1.4607 -0.1260
C -1.5222 0.2672 1.0417
H -2.3341 0.9882 1.1165
C -0.8717 -2.1662 -1.7904
O 0.6242 0.5058 1.9364
C -1.6780 -0.5630 -0.2088
C -0.2356 1.0534 1.0093
O 0.0316 1.9778 0.3092
H 4.6889 1.0918 0.3944
H 3.6795 2.5472 0.3209
H -0.0940 -2.8263 -2.1511
H -3.6658 0.1303 -0.6671
C -2.9609 -1.3216 -2.0832
N -1.9983 -2.1406 -2.5086
C -2.8495 -0.5187 -0.9535
O 2.3632 -0.0763 0.1438
H 4.1874 1.9263 1.8938
C 2.6593 0.7997 0.8954
H -1.5390 -0.3704 1.9246
O 1.8627 1.2229 1.9379
C -0.6624 -1.4082 -0.6459

Rotational constants (GHz): 1.557, 0.386, 0.337

## C=C(C)CNC(=O)[C@H](N)c1cccs1, C10H14N2OS

28
C10H14N2OS
H 3.9661 0.0198 1.6143
C -0.5164 -2.1472 0.6445
N -1.1362 0.1397 -1.2217
H -0.3515 2.7536 -2.1929
C 2.2850 1.1385 2.4874
H -0.4242 -4.2091 -1.1534
C 3.0359 0.5518 1.5098
N 0.3721 2.3325 -1.6249
C -1.9195 -1.0817 -1.2030
C -0.9775 -3.3443 -1.4930
H 2.5499 1.1204 3.5330
H 1.1635 2.9627 -1.6205
H 0.2072 -1.3307 0.6826
H -0.5595 3.0009 0.2017
H -1.2853 -1.9202 1.3839
S 2.3433 0.7674 -0.0414
C 1.1260 1.7776 1.9686
H -1.4218 -3.3919 -2.4783
C 1.0243 1.6652 0.6104
H -0.0095 -3.0675 0.9261
H 0.3842 2.2838 2.5675
C -1.1947 1.0395 -0.2177
O -2.0017 1.0127 0.6952
C -0.1073 2.1212 -0.2627
H -0.3666 0.2368 -1.8653
C -1.1180 -2.2635 -0.7235
H -2.7535 -0.8951 -0.5267
H -2.3142 -1.2728 -2.1999

Rotational constants (GHz): 0.868, 0.454, 0.389

## C=CCC/N=C(/CCc1ccccc1)OC, C14H19NO

35
C14H19NO
H -0.6949 -2.7204 -1.1315
H -1.8034 0.2192 -2.8229
N -0.9935 -1.0881 0.8350
H 1.6499 -2.5913 -1.8088
H -0.1575 0.8225 -2.4790
C 1.2510 -1.8049 -1.1670
C -1.1995 0.8433 -2.1647
C 2.3781 -0.2339 -2.7817
H -2.5941 0.1202 1.4664
C -3.1184 0.1363 4.9340
C 3.0182 1.9976 -2.1372
H -0.4794 -0.8815 3.4115
C 1.9199 -0.4986 -1.4907
H -3.6577 -0.8015 4.8986
C 2.0295 0.5025 -0.5244
H -1.5436 1.3016 4.2180
H 1.4482 -2.0830 -0.1322
H 2.6491 2.5073 -0.0847
C -0.9040 -0.7686 -0.3880
H 3.2777 1.1895 -4.1101
O -1.3435 0.4483 -0.8050
C 2.5720 1.7423 -0.8447
H -3.4728 0.8883 5.6243
H 3.4429 2.9597 -2.3861
C -1.5179 -0.6403 3.1720
H -2.0834 -1.5714 3.2249
C -0.2739 -1.7417 -1.3529
H 2.3054 -1.0042 -3.5396
H -1.0121 0.8386 1.6810
C -2.0571 0.3469 4.1567
H 1.6803 0.3062 0.4814
H -0.5106 -1.5008 -2.3873
C 2.9242 1.0033 -3.1055
H -1.5674 1.8634 -2.2066
C -1.5617 -0.1069 1.7469

Rotational constants (GHz): 0.987, 0.248, 0.233